**Calculated isomers (isolated molecules, 298.15 K)**

**C14H13NS (±0.3 kcal/mol)**

| isomer | relative enthalpy (kcal/mol) |
| --- | --- |
| Nc1ccc(/C=C\C=C/c2cccs2)cc1 | 4.7 |
| Nc1ccc(/C=C\C=C\c2cccs2)cc1 | 2.3 |
| Nc1ccc(/C=C/C=C\c2cccs2)cc1 | 1.9 |
| Nc1ccc(/C=C/C=C/c2cccs2)cc1 | 0.0 |

**C5H7NO (±0.17 kcal/mol)**

| isomer | relative enthalpy (kcal/mol) |
| --- | --- |
| CO[C@@H]1C[C@@H]1C#N | 0.5 |
| CO[C@@H]1C[C@H]1C#N | 0.0 |

**C9H18N2 (±0.5 kcal/mol)**

| isomer | relative enthalpy (kcal/mol) |
| --- | --- |
| CN[C@@]12CCNCC[C@@H]1CC2 | 29.0 |
| C1CC[C@@H]2NNCCC[C@H]2C1 | 18.4 |
| NN[C@@H]1CCC[C@@H]2CCC[C@H]21 | 16.1 |
| NNC1C[C@@H]2CCCC[C@H]2C1 | 16.1 |
| C1CCN[C@@H]2CCN[C@@H]2CC1 | 13.6 |
| C1CC[C@@H]2CNCC[C@H]2NC1 | 7.2 |
| C1CC[C@@H]2CNCN[C@H]2CC1 | 6.4 |
| C1CC[C@@H]2NCCC[C@@H]2NC1 | 5.9 |
| C1CC[C@@H]2NCNCC[C@H]2C1 | 4.6 |
| C1CC[C@@H]2CCCN[C@H]2NC1 | 4.0 |
| CN1CC[C@@H]2CCCN[C@H]2C1 | 4.0 |
| NC[C@@H]1C[C@@H]2CCC[C@@H]2CN1 | 0.0 |

**C7H10O5 (±0.2 kcal/mol)**

| isomer | relative enthalpy (kcal/mol) |
| --- | --- |
| CC(=O)O[C@@H]1C[C@@H](CO)OC1=O | 0.6 |
| CC(=O)O[C@@H]1C[C@H](CO)OC1=O | 0.0 |

**C10H20N2OS (±0.6 kcal/mol)**

| isomer | relative enthalpy (kcal/mol) |
| --- | --- |
| CS[C@]1(O[C@@H]2CCNCN2)C[C@@H](C)C1 | 35.7 |
| CS[C@@H]1CCC[C@H](N[C@@H]2CCCO2)N1 | 16.3 |
| CS[C@@H]1C[C@H](NC(C)=O)N(C(C)C)C1 | 0.0 |

**C14H21BrN2O4S2 (±0.3 kcal/mol)**

| isomer | relative enthalpy (kcal/mol) |
| --- | --- |
| CC(=O)N[C@@H]1S[C@@H](Br)C[C@@]1(C=O)S(=O)(=O)[C@]12CCC[C@@H]1CNC2 | 18.1 |
| CC(=O)N[C@@H]1S[C@@H](Br)C[C@]1(C=O)S(=O)(=O)[C@]12CCC[C@@H]1CNC2 | 14.5 |
| CC(=O)N[C@@H]1S[C@@H](Br)C[C@@]1(C=O)S(=O)(=O)[C@@]12CCC[C@H]1CNC2 | 14.3 |
| CC(=O)N[C@@H]1S[C@@H](Br)C[C@@]1(C=O)S(=O)(=O)[C@]12CCC[C@H]1CNC2 | 0.0 |

**C9H6BrNO (±0.5 kcal/mol)**

| isomer | relative enthalpy (kcal/mol) |
| --- | --- |
| Brc1cc(-c2ccccc2)no1 | 38.5 |
| Brc1cc(-c2ccccc2)on1 | 36.6 |
| C#Cc1cc(Br)cc(C(N)=O)c1 | 27.8 |
| Brc1ccc(-c2ccncc2)o1 | 22.6 |
| N#Cc1cccc(C(=O)CBr)c1 | 10.4 |
| O=Cc1c[nH]c2cc(Br)ccc12 | 1.8 |
| O=Cc1cc2cccc(Br)c2[nH]1 | 0.0 |

**C6H6ClN (±0.18 kcal/mol)**

| isomer | relative enthalpy (kcal/mol) |
| --- | --- |
| CC#C/N=C\C=C/Cl | 1.1 |
| CC#C/N=C\C=C\Cl | 0.7 |
| CC#C/N=C/C=C\Cl | 0.1 |
| CC#C/N=C/C=C/Cl | 0.0 |